Distorted molecules: calculated positions (Å), relaxed positions (Å), forces (kcal/mol/Å, ±0.2) and work on the way back, half of force times distance (kcal/mol); atoms in the order of the SMILES, hydrogens last

# CC/C=C/N(C)CCC#N

atom  x (Å)   y (Å)   z (Å)   x0 (Å)  y0 (Å)  z0 (Å)  Fx (kcal/mol/Å)  Fy (kcal/mol/Å)  Fz (kcal/mol/Å)  work (kcal/mol)
C1    1.408   -3.282  0.213   1.359   -3.219  0.287   -102.9           -3.9             58.6             4.6
C2    0.618   -2.378  1.308   0.643   -2.357  1.324   68.3             8.4              -11.4            0.9
C3    -0.249  -1.379  0.651   -0.289  -1.368  0.695   -45.6            1.9              -7.9             0.7
C4    -0.163  -0.053  0.885   -0.179  -0.046  0.884   -28.6            -33.5            -33.8            0.1
N5    -1.013  0.927   0.413   -1.031  0.947   0.408   -20.6            22.6             -19.8            0.5
C6    -2.083  0.533   -0.495  -2.073  0.526   -0.500  35.0             -52.2            -22.1            0.4
C7    -0.408  2.202   0.063   -0.389  2.200   0.080   48.0             -4.2             38.6             0.8
C8    0.505   2.170   -1.214  0.469   2.127   -1.196  -13.3            -66.0            33.3             2.0
C9    1.151   3.412   -1.440  1.131   3.401   -1.459  7.3              18.6             -13.9            0.0
N10   1.612   4.455   -1.634  1.638   4.426   -1.629  1.6              -0.3             2.7              0.0
H11   1.994   -3.946  0.784   2.010   -3.952  0.762   18.2             -23.3            4.7              0.2
H12   0.569   -3.811  -0.337  0.639   -3.758  -0.329  33.1             11.3             5.8              1.5
H13   1.961   -2.631  -0.341  1.964   -2.600  -0.375  33.6             31.7             -43.2            1.3
H14   1.382   -1.834  1.962   1.376   -1.825  1.935   -15.7            -11.0            -23.4            0.3
H15   0.166   -3.014  2.030   0.089   -3.009  2.005   -22.3            -15.0            5.8              0.7
H16   -1.132  -1.747  0.052   -1.078  -1.767  0.068   27.2             6.1              13.1             0.8
H17   0.619   0.280   1.463   0.625   0.339   1.502   37.8             22.6             29.8             1.4
H18   -2.744  -0.201  0.004   -2.717  -0.198  -0.004  10.2             5.4              -8.8             0.2
H19   -2.676  1.355   -0.792  -2.673  1.390   -0.776  -9.9             24.4             -2.9             0.4
H20   -1.630  0.052   -1.483  -1.683  0.059   -1.413  -23.1            15.0             41.1             2.1
H21   -1.132  2.986   -0.012  -1.152  2.967   -0.040  -15.8            5.3              -6.2             0.2
H22   0.227   2.495   0.957   0.245   2.494   0.918   -11.6            -6.0             -23.9            0.4
H23   -0.139  1.811   -1.997  -0.147  1.871   -2.057  -4.1             12.9             -19.8            1.0
H24   1.206   1.285   -1.115  1.226   1.349   -1.088  -6.7             29.1             3.4              0.9

Sum of the work: 21.2 kcal/mol. Energy above the relaxed shape: 21.6 kcal/mol

# CN(/C=C/C(=O)O)Cc1ccc(Cl)cc1

atom  x (Å)   y (Å)   z (Å)   x0 (Å)  y0 (Å)  z0 (Å)  Fx (kcal/mol/Å)  Fy (kcal/mol/Å)  Fz (kcal/mol/Å)  work (kcal/mol)
C1    -0.408  0.489   1.987   -0.408  0.489   1.987   -0.1             -0.4             0.8              0.0
N2    0.668   0.634   1.033   0.668   0.634   1.033   0.3              -0.2             -0.4             0.0
C3    0.771   1.770   0.312   0.771   1.770   0.312   0.3              0.3              -0.1             0.0
C4    0.001   2.878   0.428   0.001   2.878   0.428   -0.5             0.4              0.1              0.0
C5    0.331   4.021   -0.406  0.331   4.021   -0.406  0.7              0.1              -0.5             0.0
O6    1.234   4.097   -1.212  1.234   4.097   -1.212  -0.4             0.0              0.1              0.0
O7    -0.513  5.062   -0.195  -0.513  5.062   -0.195  -0.4             -0.6             0.7              0.0
C8    1.349   -0.568  0.600   1.349   -0.568  0.600   -0.3             1.2              0.2              0.0
C9    0.449   -1.539  -0.134  0.449   -1.539  -0.134  7.8              -1.4             7.6              0.0
C10   0.542   -2.905  0.113   0.542   -2.905  0.113   58.8             -31.6            62.6             0.0
C11   -0.258  -3.813  -0.571  -0.258  -3.813  -0.571  5.1              -4.0             5.2              0.0
C12   -1.166  -3.337  -1.507  -1.166  -3.337  -1.507  0.3              1.2              0.2              0.0
Cl13  -2.175  -4.455  -2.359  -2.175  -4.455  -2.359  0.4              0.2              0.3              0.0
C14   -1.282  -1.977  -1.765  -1.282  -1.977  -1.765  -0.1             0.3              -0.5             0.0
C15   -0.472  -1.084  -1.076  -0.472  -1.084  -1.076  -1.1             -2.4             -0.6             0.0
H16   -0.420  1.345   2.659   -0.420  1.345   2.659   0.1              0.0              -0.1             0.0
H17   -0.246  -0.414  2.571   -0.246  -0.414  2.571   0.1              0.1              -0.3             0.0
H18   -1.381  0.415   1.495   -1.381  0.415   1.495   -0.2             0.2              -0.2             0.0
H19   1.572   1.788   -0.417  1.572   1.788   -0.417  0.0              -0.1             0.0              0.0
H20   -0.835  2.960   1.103   -0.835  2.960   1.103   0.0              -0.1             0.0              0.0
H21   -0.210  5.761   -0.785  -0.210  5.761   -0.785  0.2              0.4              -0.6             0.0
H22   2.175   -0.263  -0.042  2.175   -0.263  -0.042  -0.1             -0.1             -0.2             0.0
H23   1.779   -1.070  1.469   1.779   -1.070  1.469   -0.5             -0.4             -0.4             0.0
H24   1.456   -3.379  1.072   1.246   -3.271  0.850   -70.4            37.0             -74.2            17.6
H25   -0.187  -4.873  -0.380  -0.187  -4.873  -0.380  -0.3             -0.2             -0.3             0.0
H26   -1.996  -1.628  -2.497  -1.996  -1.628  -2.497  -0.2             0.1              0.0              0.0
H27   -0.565  -0.023  -1.272  -0.565  -0.023  -1.272  0.5              0.1              0.3              0.0

Sum of the work: 17.6 kcal/mol. Energy above the relaxed shape: 23.8 kcal/mol